## Effects of one substituent (computed, isolated molecules, 298.15 K, from a machine-learned potential, ±0.02 eV)

### Bond dissociation enthalpy

{"substituent": "vinyl", "molecule": "C=CCOC(=O)NCC(=O)O", "product": "C=C[CH]OC(=O)NCC(=O)O + [H]", "bond_dissociation_enthalpy_ev": 3.583}
{"substituent": "cyano", "molecule": "N#CCOC(=O)NCC(=O)O", "product": "N#C[CH]OC(=O)NCC(=O)O + [H]", "bond_dissociation_enthalpy_ev": 3.903}
{"substituent": "carbamoyl", "molecule": "NC(=O)COC(=O)NCC(=O)O", "product": "NC(=O)[CH]OC(=O)NCC(=O)O + [H]", "bond_dissociation_enthalpy_ev": 4.111}
{"substituent": "methoxycarbonyl", "molecule": "COC(=O)COC(=O)NCC(=O)O", "product": "COC(=O)[CH]OC(=O)NCC(=O)O + [H]", "bond_dissociation_enthalpy_ev": 4.112}
{"substituent": "dimethylamino", "molecule": "CN(C)COC(=O)NCC(=O)O", "product": "CN(C)[CH]OC(=O)NCC(=O)O + [H]", "bond_dissociation_enthalpy_ev": 4.156}
{"substituent": "amino", "molecule": "NCOC(=O)NCC(=O)O", "product": "N[CH]OC(=O)NCC(=O)O + [H]", "bond_dissociation_enthalpy_ev": 4.166}
{"substituent": "mercapto", "molecule": "O=C(O)CNC(=O)OCS", "product": "O=C(O)CNC(=O)O[CH]S + [H]", "bond_dissociation_enthalpy_ev": 4.208}
{"substituent": "ethyl", "molecule": "CCCOC(=O)NCC(=O)O", "product": "CC[CH]OC(=O)NCC(=O)O + [H]", "bond_dissociation_enthalpy_ev": 4.272}
{"substituent": "tert-butyl", "molecule": "CC(C)(C)COC(=O)NCC(=O)O", "product": "CC(C)(C)[CH]OC(=O)NCC(=O)O + [H]", "bond_dissociation_enthalpy_ev": 4.282}
{"substituent": "hydroxy", "molecule": "O=C(O)CNC(=O)OCO", "product": "O=C(O)CNC(=O)O[CH]O + [H]", "bond_dissociation_enthalpy_ev": 4.290}
{"substituent": "bromo", "molecule": "O=C(O)CNC(=O)OCBr", "product": "O=C(O)CNC(=O)O[CH]Br + [H]", "bond_dissociation_enthalpy_ev": 4.295}
{"substituent": "trifluoromethyl", "molecule": "O=C(O)CNC(=O)OCC(F)(F)F", "product": "O=C(O)CNC(=O)O[CH]C(F)(F)F + [H]", "bond_dissociation_enthalpy_ev": 4.314}

{"substituent": "formyl", "molecule": "O=CC=C=Cc1ccc(C(F)(F)F)cc1", "product": "O=CC=C=[C]c1ccc(C(F)(F)F)cc1 + [H]", "bond_dissociation_enthalpy_ev": 3.657}
{"substituent": "methyl", "molecule": "CC=C=Cc1ccc(C(F)(F)F)cc1", "product": "CC=C=[C]c1ccc(C(F)(F)F)cc1 + [H]", "bond_dissociation_enthalpy_ev": 3.748}
{"substituent": "chloromethyl", "molecule": "FC(F)(F)c1ccc(C=C=CCCl)cc1", "product": "FC(F)(F)c1ccc([C]=C=CCCl)cc1 + [H]", "bond_dissociation_enthalpy_ev": 3.756}
{"substituent": "H", "molecule": "C=C=Cc1ccc(C(F)(F)F)cc1", "product": "C=C=[C]c1ccc(C(F)(F)F)cc1 + [H]", "bond_dissociation_enthalpy_ev": 3.774}
{"substituent": "trifluoromethyl", "molecule": "FC(F)(F)C=C=Cc1ccc(C(F)(F)F)cc1", "product": "FC(F)(F)C=C=[C]c1ccc(C(F)(F)F)cc1 + [H]", "bond_dissociation_enthalpy_ev": 3.782}
{"substituent": "fluoromethyl", "molecule": "FCC=C=Cc1ccc(C(F)(F)F)cc1", "product": "FCC=C=[C]c1ccc(C(F)(F)F)cc1 + [H]", "bond_dissociation_enthalpy_ev": 3.801}

### Deprotonation enthalpy

{"substituent": "nitro", "molecule": "CC(C)(CO)C[N+](=O)[O-]", "product": "CC(C)([CH-][N+](=O)[O-])CO", "deprotonation_enthalpy_ev": 15.064}
{"substituent": "formyl", "molecule": "CC(C)(CO)CC=O", "product": "CC(C)([CH-]C=O)CO", "deprotonation_enthalpy_ev": 15.137}
{"substituent": "acetyl", "molecule": "CC(=O)CC(C)(C)CO", "product": "CC(=O)[CH-]C(C)(C)CO", "deprotonation_enthalpy_ev": 15.321}
{"substituent": "carboxy", "molecule": "CC(C)(CO)CC(=O)O", "product": "CC(C)([CH-]C(=O)O)CO", "deprotonation_enthalpy_ev": 15.530}
{"substituent": "methylsulfonyl", "molecule": "CC(C)(CO)CS(C)(=O)=O", "product": "CC(C)([CH-]S(C)(=O)=O)CO", "deprotonation_enthalpy_ev": 15.718}
{"substituent": "carbamoyl", "molecule": "CC(C)(CO)CC(N)=O", "product": "CC(C)([CH-]C(N)=O)CO", "deprotonation_enthalpy_ev": 15.745}
{"substituent": "methoxycarbonyl", "molecule": "COC(=O)CC(C)(C)CO", "product": "COC(=O)[CH-]C(C)(C)CO", "deprotonation_enthalpy_ev": 15.866}
{"substituent": "cyano", "molecule": "CC(C)(CO)CC#N", "product": "CC(C)([CH-]C#N)CO", "deprotonation_enthalpy_ev": 16.050}